Conformers, calculated (gas phase, atoms numbered as in the SMILES, hydrogens last, from a machine-learned potential, ±0.1 kcal/mol)

C#C[C@@]1(C#Cc2ncncc2C)C[C@@H]2CC[C@@H]2CCO1

conformer: shape; relative energy (kcal/mol)
1: differs in other angles; 0.00
2: differs in other angles; 0.99
3: differs in other angles; 1.46
4: differs in other angles; 3.48
5: differs in other angles; 5.03

C#C[C@@]1(C#Cc2ncncc2C)C[C@@H]2CC[C@H]2CCO1

1: differs in other angles; 0.00
2: differs in other angles; 0.05
3: differs in other angles; 0.39
4: differs in other angles; 0.72
5: differs in other angles; 1.26